## Calculated conformers (gas phase, atoms numbered as in the SMILES, hydrogens last, from a machine-learned potential, ±0.4 kJ/mol)

### COC[C@@H]1O[C@@H](F)CC[C@H]1OC(F)(F)F

conformer  shape                                                                                                                                       relative energy (kJ/mol)
1          C1-O2-C3-C4 177°; O2-C3-C4-O5 67°; C9-C10-O11-C12 -106°; C10-O11-C12-F13 -66°; C3 on C4 equatorial; F7 on C6 axial; O11 on C10 equatorial   0.0
2          C1-O2-C3-C4 179°; O2-C3-C4-O5 -70°; C9-C10-O11-C12 -104°; C10-O11-C12-F13 177°; C3 on C4 equatorial; F7 on C6 axial; O11 on C10 equatorial  7.0
3          C1-O2-C3-C4 75°; O2-C3-C4-O5 -81°; C9-C10-O11-C12 -103°; C10-O11-C12-F13 177°; C3 on C4 equatorial; F7 on C6 axial; O11 on C10 equatorial   9.0
4          C1-O2-C3-C4 -68°; O2-C3-C4-O5 -59°; C9-C10-O11-C12 -104°; C10-O11-C12-F13 178°; C3 on C4 equatorial; F7 on C6 axial; O11 on C10 equatorial  10.4

### COC[C@@H]1O[C@H](F)CC[C@H]1OC(F)(F)F

conformer  shape                                                                                                                                            relative energy (kJ/mol)
1          C1-O2-C3-C4 178°; O2-C3-C4-O5 68°; C9-C10-O11-C12 -103°; C10-O11-C12-F13 55°; C3 on C4 equatorial; F7 on C6 equatorial; O11 on C10 equatorial    0.0
2          C1-O2-C3-C4 -93°; O2-C3-C4-O5 66°; C9-C10-O11-C12 -103°; C10-O11-C12-F13 55°; C3 on C4 equatorial; F7 on C6 equatorial; O11 on C10 equatorial    2.2
3          C1-O2-C3-C4 177°; O2-C3-C4-O5 -73°; C9-C10-O11-C12 -104°; C10-O11-C12-F13 177°; C3 on C4 equatorial; F7 on C6 equatorial; O11 on C10 equatorial  3.8
4          C1-O2-C3-C4 90°; O2-C3-C4-O5 -71°; C9-C10-O11-C12 -105°; C10-O11-C12-F13 56°; C3 on C4 equatorial; F7 on C6 equatorial; O11 on C10 equatorial    5.0

### COC[C@@H]1OC[C@@](NC(C)=O)(C(=O)NC2NCCN2)C[C@@H]1SC

conformer  shape                                                                                                                                                                                                                                       relative energy (kJ/mol)
1          C1-O2-C3-C4 173°; O2-C3-C4-O5 -78°; C6-C7-N8-C9 57°; C7-N8-C9-C10 -165°; C6-C7-C12-O13 37°; C3 on C4 equatorial; N8 on C7 axial; C12 on C7 equatorial; S22 on C21 axial; hydrogen bond N16-H···O13 2.24 Å                                   0.0
2          C1-O2-C3-C4 -73°; O2-C3-C4-O5 70°; C6-C7-N8-C9 -171°; C7-N8-C9-C10 168°; C6-C7-C12-O13 7°; C3 on C4 equatorial; N8 on C7 axial; C12 on C7 equatorial; S22 on C21 axial; hydrogen bond N14-H···O11 1.79 Å; hydrogen bond N16-H···O13 2.24 Å  25.3
3          C1-O2-C3-C4 175°; O2-C3-C4-O5 71°; C6-C7-N8-C9 49°; C7-N8-C9-C10 -171°; C6-C7-C12-O13 109°; hydrogen bond N14-H···O11 1.83 Å                                                                                                                36.1
4          C1-O2-C3-C4 -167°; O2-C3-C4-O5 -151°; C6-C7-N8-C9 -63°; C7-N8-C9-C10 -173°; C6-C7-C12-O13 126°; C3 on C4 axial; N8 on C7 equatorial; C12 on C7 axial; S22 on C21 equatorial                                                                 36.6
5          C1-O2-C3-C4 -96°; O2-C3-C4-O5 66°; C6-C7-N8-C9 60°; C7-N8-C9-C10 -170°; C6-C7-C12-O13 32°                                                                                                                                                   46.9

### COC[C@@H]1OC[C@](NC(C)=O)(C(=O)NC2NCCN2)C[C@@H]1SC

conformer  shape                                                                                                                                                                                                         relative energy (kJ/mol)
1          C1-O2-C3-C4 -174°; O2-C3-C4-O5 64°; C6-C7-N8-C9 70°; C7-N8-C9-C10 178°; C6-C7-C12-O13 112°; hydrogen bond N8-H···O13 1.99 Å; hydrogen bond N14-H···O2 1.99 Å                                                  0.0
2          C1-O2-C3-C4 174°; O2-C3-C4-O5 63°; C6-C7-N8-C9 67°; C7-N8-C9-C10 180°; C6-C7-C12-O13 111°; hydrogen bond N8-H···O13 2.00 Å; hydrogen bond N14-H···O2 1.93 Å                                                   2.5
3          C1-O2-C3-C4 -168°; O2-C3-C4-O5 -147°; C6-C7-N8-C9 166°; C7-N8-C9-C10 -171°; C6-C7-C12-O13 -3°; C3 on C4 axial; N8 on C7 axial; C12 on C7 equatorial; S22 on C21 equatorial; hydrogen bond N14-H···O11 1.91 Å  13.9
4          C1-O2-C3-C4 -170°; O2-C3-C4-O5 -137°; C6-C7-N8-C9 -167°; C7-N8-C9-C10 176°; C6-C7-C12-O13 61°; C3 on C4 axial; N8 on C7 axial; C12 on C7 equatorial; S22 on C21 equatorial                                    18.0